Reaction thermochemistry (computed, isolated molecules, 298.15 K, ±1.7 to 3 kJ/mol):

reaction	type	ΔH (kJ/mol)	Gibbs energy of reaction (kJ/mol)	log10 K
C=CCCS + Br = CC(Br)CCS	addition of hydrogen bromide to the C=C bond	-84.4	-38.0	6.7
C=CCCS + Br = SCCCCBr	addition of hydrogen bromide to the C=C bond	-70.4	-24.5	4.3
C=CCCS + [H][H] = CCCCS	hydrogenation of the C=C bond	-124.5	-89.5	15.7
C=CCCS + C = C=C + CCCS	exchange of groups with methane	22.4	18.2	-3.2
COCCC(Br)C(C)C + Cl = COCCC(Cl)C(C)C + Br	exchange of bromine for chlorine	8.3	7.8	-1.4
COCCC(Br)C(C)C + ClCl = COCCC(Br)C(C)(C)Cl + Cl	chlorination of a saturated carbon	-129.4	-124.1	21.7
COCCC(Br)C(C)C + C = CC + CCC(Br)CCOC	exchange of groups with methane	15.7	10.7	-1.9
COCCC(Br)C(C)C + ClCl = COC(Cl)CC(Br)C(C)C + Cl	chlorination of a saturated carbon	-145.1	-141.8	24.8
CSCC(=O)C=[N+]=[N-] + OO = CS(=O)CC(=O)C=[N+]=[N-] + O	oxidation of the sulfur atom with hydrogen peroxide	-219.4	-211.6	37.1
CSCC(=O)C=[N+]=[N-] + [H][H] = CSCC(O)C=[N+]=[N-]	hydrogenation of the C=O bond	-26.8	10.0	-1.8
CSCC(=O)C=[N+]=[N-] + ClCl = CSC(Cl)C(=O)C=[N+]=[N-] + Cl	chlorination of a saturated carbon	-109.1	-106.7	18.7
CSCC(=O)C=[N+]=[N-] + C = CCSC + [N-]=[N+]=CC=O	exchange of groups with methane	43.5	35.5	-6.2
O=C1CC(O)CN1[N+](=O)[O-] = O=C1C=CCN1[N+](=O)[O-] + O	loss of water	29.1	-18.4	3.2
O=C1CC(O)CN1[N+](=O)[O-] + ClCl = O=C1CC(O)C(Cl)N1[N+](=O)[O-] + Cl	chlorination of a saturated carbon	-123.7	-119.3	20.9
O=C1CC(O)CN1[N+](=O)[O-] = O=C1CC(=O)N([N+](=O)[O-])C1 + [H][H]	loss of hydrogen from the alcohol	72.5	33.7	-5.9
O=C1CC(O)CN1[N+](=O)[O-] = O=C1CC=CN1[N+](=O)[O-] + O	loss of water	40.1	-7.9	1.4
CCCC(O)[Si](C)(C)C = CCCC(=O)[Si](C)(C)C + [H][H]	loss of hydrogen from the alcohol	68.8	32.7	-5.7
CCCC(O)[Si](C)(C)C = CCC=C[Si](C)(C)C + O	loss of water	17.0	-28.4	5.0
CCCC(O)[Si](C)(C)C + ClCl = CC(Cl)CC(O)[Si](C)(C)C + Cl	chlorination of a saturated carbon	-135.6	-130.0	22.8
CCCC(O)[Si](C)(C)C + C = CCCC + C[Si](C)(C)CO	exchange of groups with methane	22.1	13.3	-2.3
NC(=O)c1cocc1C(N)=O + ClCl = NC(=O)c1coc(Cl)c1C(N)=O + Cl	chlorination of the aromatic ring	-109.2	-107.4	18.8
NC(=O)c1cocc1C(N)=O + O = N + NC(=O)c1cocc1C(=O)O	hydrolysis of the C(=O)-N bond	2.9	3.2	-0.6
NC(=O)c1cocc1C(N)=O + C = Cc1cocc1C(N)=O + NC=O	exchange of groups with methane	45.0	31.4	-5.5
NC(=O)c1cocc1C(N)=O + O[N+](=O)[O-] = NC(=O)c1coc([N+](=O)[O-])c1C(N)=O + O	nitration of the aromatic ring with nitric acid	-89.6	-82.7	14.5